Computed forces (±0.009 eV/Å), one bond to hydrogen stretched or pressed. Atoms in the order of the SMILES, hydrogens last

molecule	bond	relaxed length (Å)	length (Å)	force on H, away from its neighbour (eV/Å)	energy above the relaxed shape (eV)
CC(=O)/C(C)=C\Cc1ccccc1	C9–H23	1.082	0.996	3.899	0.155
NC(=O)[C@@H](Br)Cc1ccco1	N1–H12	1.003	1.102	-3.399	0.188